Proton affinities (computed, gas phase, 298.15 K, ±2 kJ/mol)

CSCNS(C)(=O)=O:

ion formed	atom	proton affinity (kJ/mol)
C[SH+]CNS(C)(=O)=O	S	831.8
CSCNS(C)(=O)=[OH+]	O	819.5

N#Cn1nnc(Br)n1:

ion formed	atom	proton affinity (kJ/mol)
N#Cn1n[nH+]c(Br)n1	N	762.1
[NH+]#Cn1nnc(Br)n1	N	716.2
N#Cn1nnc(Br)[nH+]1	N	705.5
N#Cn1nc(Br)n[nH+]1	N	697.9

CSC1CCCC1CCCC1CCCC1:

ion formed	atom	proton affinity (kJ/mol)
C[SH+]C1CCCC1CCCC1CCCC1	S	870.2

CC(O)C(=O)OCCl:

ion formed	atom	proton affinity (kJ/mol)
CC(O)C(=[OH+])OCCl	O	818.4
CC([OH2+])C(=O)OCCl	O	789.6
CC(O)C(=O)[OH+]CCl	O	743.7

CS(=O)(=O)C1CCCC1Br:

ion formed	atom	proton affinity (kJ/mol)
CS(=O)(=[OH+])C1CCCC1Br	O	826.8

NC(=O)COC(=O)NCc1ccccc1:

ion formed	atom	proton affinity (kJ/mol)
NC(=O)COC(=[OH+])NCc1ccccc1	O	920.8
NC(=[OH+])COC(=O)NCc1ccccc1	O	919.3

CCN(CS(C)(=O)=O)c1c(Br)c(N)nn1C(C)(C)OCBr:

ion formed	atom	proton affinity (kJ/mol)
CCN(CS(C)(=O)=O)c1c(Br)c(N)[nH+]n1C(C)(C)OCBr	N	926.6
CC[NH+](CS(C)(=O)=O)c1c(Br)c(N)nn1C(C)(C)OCBr	N	924.2
CCN(CS(C)(=O)=O)c1c(Br)c(N)nn1C(C)(C)[OH+]CBr	O	898.8
CCN(CS(C)(=O)=O)c1c(Br)c([NH3+])nn1C(C)(C)OCBr	N	887.6

COC(=O)COC(=O)C(C)N:

ion formed	atom	proton affinity (kJ/mol)
COC(=O)COC(=O)C(C)[NH3+]	N	937.2
COC(=O)COC(=[OH+])C(C)N	O	888.2

CC(=O)CCC(=O)C=CCC#N:

ion formed	atom	proton affinity (kJ/mol)
CC(=O)CCC(=[OH+])C=CCC#N	O	884.9
CC(=O)CCC(=O)C=CCC#[NH+]	N	859.6

CC(=O)Nc1ccc(CO)cc1C(=O)O:

ion formed	atom	proton affinity (kJ/mol)
CC(=[OH+])Nc1ccc(CO)cc1C(=O)O	O	908.4